Computed positions (Å) and forces (eV/Å, ±0.009), a distorted molecule. Atoms in the order of the SMILES, hydrogens last

# CS(=O)(=O)[C@H]1CN1c1ccco1

Energy above the relaxed shape: 7.265 eV

Positions:
C1 -1.059 -2.175 -1.557
S2 -2.171 -1.251 -0.538
O3 -3.184 -0.749 -1.243
O4 -2.379 -2.094 0.627
C5 -1.238 0.170 0.083
C6 -1.121 0.378 1.634
N7 -0.071 -0.195 0.846
C8 0.925 0.494 0.509
C9 1.847 1.535 1.198
C10 2.771 1.972 0.240
C11 2.767 1.207 -0.896
O12 1.565 0.473 -0.708
H13 -1.674 -2.993 -1.948
H14 -0.809 -1.309 -2.388
H15 -0.159 -2.360 -0.833
H16 -1.170 0.906 -0.469
H17 -1.626 -0.298 2.168
H18 -1.031 1.361 1.782
H19 1.488 1.758 2.197
H20 3.663 2.547 0.587
H21 3.219 1.094 -1.522

Forces:
C1 1.629 3.340 -0.312
S2 6.531 -3.626 6.578
O3 -6.904 3.176 -4.845
O4 -0.192 0.680 -0.784
C5 -1.679 -8.224 6.074
C6 0.764 -1.053 -4.934
N7 -3.816 -3.771 0.234
C8 12.403 9.049 -0.458
C9 -5.084 -3.356 -0.810
C10 3.261 0.237 1.377
C11 -19.028 4.330 25.033
O12 -1.129 -3.098 -2.413
H13 0.655 0.023 0.106
H14 -0.197 -2.644 1.673
H15 -1.606 -0.177 -1.852
H16 0.600 7.146 -5.333
H17 -1.742 -2.074 2.284
H18 0.239 3.475 1.367
H19 1.025 0.776 -0.071
H20 -1.010 -0.132 -0.676
H21 15.283 -4.078 -22.238